## Proton affinities, calculated (isolated molecules, 298.15 K, machine-learned potential, ±0.5 kcal/mol)

### Cc1ccc(N(C)C)cc1

ion formed,atom,proton affinity (kcal/mol)
Cc1ccc([NH+](C)C)cc1,N,227.6

### CC[Si](C)(CNC)c1ncns1

ion formed,atom,proton affinity (kcal/mol)
CC[Si](C)(C[NH2+]C)c1ncns1,N,236.5
CC[Si](C)(CNC)c1[nH+]cns1,N,230.8
CC[Si](C)(CNC)c1nc[nH+]s1,N,223.4

### COC(CC(=O)O)OC

ion formed,atom,proton affinity (kcal/mol)
COC(CC(O)=[OH+])OC,O,207.2
COC(CC(=O)O)[OH+]C,O,207.1

### NC(=O)c1nnn[nH]1

ion formed,atom,proton affinity (kcal/mol)
NC(=O)c1n[nH+]n[nH]1,N,199.3
NC(=O)c1[nH]nn[nH+]1,N,195.2
NC(=[OH+])c1nnn[nH]1,O,187.8
NC(=O)c1nn[nH+][nH]1,N,185.1

### O=COCc1ccncc1

ion formed,atom,proton affinity (kcal/mol)
O=COCc1cc[nH+]cc1,N,223.8
[OH+]=COCc1ccncc1,O,189.1
O=C[OH+]Cc1ccncc1,O,170.3

### CCC(C)OC(=O)CC1CCC1

ion formed,atom,proton affinity (kcal/mol)
CCC(C)OC(=[OH+])CC1CCC1,O,207.8
CCC(C)[OH+]C(=O)CC1CCC1,O,188.9

### O=P(O)(O)OCc1ccc(F)cc1

ion formed,atom,proton affinity (kcal/mol)
OP(O)(=[OH+])OCc1ccc(F)cc1,O,208.9
O=P(O)(O)[OH+]Cc1ccc(F)cc1,O,182.1
O=P(O)([OH2+])OCc1ccc(F)cc1,O,178.8

### OCCC1SCCC1B(O)O

ion formed,atom,proton affinity (kcal/mol)
OCCC1[SH+]CCC1B(O)O,S,211.1
OB(O)C1CCSC1CC[OH2+],O,199.1

### CC(=O)c1cnc(C(C)(C)C)cn1

ion formed,atom,proton affinity (kcal/mol)
CC(=O)c1cnc(C(C)(C)C)c[nH+]1,N,217.4
CC(=O)c1c[nH+]c(C(C)(C)C)cn1,N,216.7
CC(=[OH+])c1cnc(C(C)(C)C)cn1,O,207.5

### COCC(N)(O)CC(C)(C)C

ion formed,atom,proton affinity (kcal/mol)
COCC([NH3+])(O)CC(C)(C)C,N,226.3

### COCN(C)C(=O)Cc1ccc(OC)cc1

ion formed,atom,proton affinity (kcal/mol)
COCN(C)C(=[OH+])Cc1ccc(OC)cc1,O,224.2
COCN(C)C(=O)Cc1ccc([OH+]C)cc1,O,190.9